Calculated deprotonation enthalpies (isolated molecules, 298.15 K, from a machine-learned potential, ±2 kJ/mol)

**CSc1cccc(C(=O)NCCO)c1**

ion formed: atom | deprotonation enthalpy (kJ/mol)
CSc1cccc(C(=O)[N-]CCO)c1: N | 1433
CSc1cccc(C(=O)NCC[O-])c1: O | 1490

**COC(=O)c1ccc(CO)nn1**

COC(=O)c1ccc(C[O-])nn1: O | 1506

**COc1ccc(COP(=O)(O)OC)cc1**

COc1ccc(COP(=O)([O-])OC)cc1: O | 1373

**COC(=O)COC(=O)NCC(C)C**

COC(=O)COC(=O)[N-]CC(C)C: N | 1482
COC(=O)[CH-]OC(=O)NCC(C)C: C | 1537

**CC(C)(C)C(=O)CC(=O)Br**

CC(C)(C)C(=O)[CH-]C(=O)Br: C | 1359